Stick-man of single atoms of O, O19, computed:

Start (Å):
O 1.48 -0.03 -0.01
O 0.78 1.31 -0.07
O -0.80 1.20 0.01
O -1.46 0.05 0.05
O -0.73 -1.29 -0.08
O 0.83 -1.31 0.10
O -0.01 -2.91 -0.08
O 0.06 -4.37 -0.11
O -0.04 -5.88 -0.05
O -3.58 -0.18 -0.02
O -2.34 -0.98 -0.09
O 2.17 -2.35 -0.05
O 3.47 -1.95 0.07
O -2.48 -9.86 0.06
O -1.87 -8.58 -0.03
O -1.15 -7.57 0.12
O 0.87 -7.66 -0.10
O 1.66 -8.75 -0.07
O 2.47 -9.91 -0.06

Relaxed: O6, 3 O3 and 2 O2
Energy released: 25.8 eV, ±2%

Heated to 2200 K, 1.5 ps at each temperature: 3 O3 and 5 O2 (oxygen)